Computed deprotonation enthalpies of CC#CN(C(=O)O)C(F)(F)F (gas phase, 298.15 K, from a machine-learned potential, ±0.5 kcal/mol)

| ion formed | atom | deprotonation enthalpy (kcal/mol) |
| --- | --- | --- |
| CC#CN(C(=O)[O-])C(F)(F)F | O | 324.4 |